**Enthalpies of homolysis (calculated, isolated molecules, 298.15 K, some bonds left out, from a machine-learned potential, ±0.02 eV)**

CC(=O)CCC(O)C(O)S(C)=O:

| bond | radicals formed | enthalpy of homolysis (eV) |
| --- | --- | --- |
| C-S | CC(=O)CCC(O)[CH]O + C[S]=O | 2.332 |
| C-S | CC(=O)CCC(O)C(O)[S]=O + [CH3] | 2.473 |
| C-C | CC(=O)CC[CH]O + CS(=O)[CH]O | 3.597 |
| C-C | C[C]=O + [CH2]CC(O)C(O)S(C)=O | 3.742 |
| C-C | [CH3] + CS(=O)C(O)C(O)CC[C]=O | 3.747 |
| C-C | [CH2]C(C)=O + [CH2]C(O)C(O)S(C)=O | 3.770 |
| C-C | [CH2]CC(C)=O + CS(=O)C(O)[CH]O | 3.842 |
| C-H | CC(=O)CC[C](O)C(O)S(C)=O + [H] | 3.957 |
| C-H | CC(=O)[CH]CC(O)C(O)S(C)=O + [H] | 3.965 |
| C-H | CC(=O)CCC(O)[C](O)S(C)=O + [H] | 4.012 |
| C-O | CC(=O)CC[CH]C(O)S(C)=O + [OH] | 4.075 |
| C-H | [CH2]C(=O)CCC(O)C(O)S(C)=O + [H] | 4.230 |
| C-O | CC(=O)CCC(O)[CH]S(C)=O + [OH] | 4.235 |
| C-H | CC(=O)C[CH]C(O)C(O)S(C)=O + [H] | 4.357 |
| C-H | [CH2]S(=O)C(O)C(O)CCC(C)=O + [H] | 4.384 |
| O-H | CC(=O)CCC([O])C(O)S(C)=O + [H] | 4.754 |

O=[N+]([O-])c1cc(CO)[nH]n1:

| bond | radicals formed | enthalpy of homolysis (eV) |
| --- | --- | --- |
| C-N | O=[N+][O-] + OCc1c[c]n[nH]1 | 3.219 |
| C-O | [CH2]c1cc([N+](=O)[O-])n[nH]1 + [OH] | 3.558 |
| C-H | O=[N+]([O-])c1cc([CH]O)[nH]n1 + [H] | 3.658 |
| O-H | [O]Cc1cc([N+](=O)[O-])n[nH]1 + [H] | 4.589 |
| C-C | O=[N+]([O-])c1c[c][nH]n1 + [CH2]O | 4.680 |
| N-H | O=[N+]([O-])C1=N[N]C(CO)=C1 + [H] | 4.797 |
| C-H | O=[N+]([O-])c1[c]c(CO)[nH]n1 + [H] | 5.325 |

CC=Cc1cccc(C(C)C)c1:

| bond | radicals formed | enthalpy of homolysis (eV) |
| --- | --- | --- |
| C-C | C[CH]c1cccc(C=CC)c1 + [CH3] | 3.315 |
| C-H | [CH2]C=Cc1cccc(C(C)C)c1 + [H] | 3.586 |
| C-H | CC=Cc1cccc([C](C)C)c1 + [H] | 3.759 |
| C-C | CC=Cc1c[c]ccc1 + C[CH]C | 4.360 |
| C-C | [CH3] + [CH]=Cc1cccc(C(C)C)c1 | 4.400 |
| C-H | [CH2]C(C)c1cccc(C=CC)c1 + [H] | 4.402 |
| C-H | CC=[C]c1cccc(C(C)C)c1 + [H] | 4.517 |
| C-H | C[C]=Cc1cccc(C(C)C)c1 + [H] | 4.675 |
| C-H | CC=Cc1[c]c(C(C)C)ccc1 + [H] | 4.863 |
| C-H | CC=Cc1[c]ccc(C(C)C)c1 + [H] | 4.864 |
| C-H | CC=Cc1cc[c]c(C(C)C)c1 + [H] | 4.868 |
| C-H | CC=Cc1c[c]cc(C(C)C)c1 + [H] | 4.869 |
| C-C | [CH]=CC + CC(C)c1c[c]ccc1 | 5.043 |

CCc1ccc(C(F)(F)F)cc1:

| bond | radicals formed | enthalpy of homolysis (eV) |
| --- | --- | --- |
| C-C | [CH3] + [CH2]c1ccc(C(F)(F)F)cc1 | 3.372 |
| C-H | C[CH]c1ccc(C(F)(F)F)cc1 + [H] | 3.788 |
| C-H | [CH2]Cc1ccc(C(F)(F)F)cc1 + [H] | 4.418 |
| C-C | [CH2]C + FC(F)(F)c1cc[c]cc1 | 4.464 |
| C-C | CCc1cc[c]cc1 + F[C](F)F | 4.821 |
| C-H | CCc1[c]cc(C(F)(F)F)cc1 + [H] | 4.905 |
| C-H | CCc1c[c]c(C(F)(F)F)cc1 + [H] | 4.939 |
| C-F | CCc1ccc([C](F)F)cc1 + [F] | 5.189 |